## Computed deprotonation enthalpies (gas phase, 298.15 K, ±1.9 kJ/mol)

### C#CCn1cccn1

ion formed: atom | deprotonation enthalpy (kJ/mol)
[C-]#CCn1cccn1: C | 1531

### C#CCn1ccnc1

[C-]#CCn1ccnc1: C | 1528